# Conformers (computed, gas phase, atoms numbered as in the SMILES, hydrogens last, machine-learned potential, ±0.1 kcal/mol)

## C[S@](=O)[C@H]1C(=O)N[C@@H]1c1ccc(Cl)cc1

{"conformer": "1", "shape": "C1-S2-C4-C5 65°; N7-C8-C9-C10 155°", "energy_above_the_lowest_kcal_per_mol": 0.00}
{"conformer": "2", "shape": "C1-S2-C4-C5 -32°; N7-C8-C9-C10 -8°", "energy_above_the_lowest_kcal_per_mol": 1.00}

## C[S@](=O)[C@H]1NC(=O)[C@H]1C1CCC1

{"conformer": "1", "shape": "C1-S2-C4-N5 175°; C6-C8-C9-C10 -66°", "energy_above_the_lowest_kcal_per_mol": 0.00}
{"conformer": "2", "shape": "C1-S2-C4-N5 167°; C6-C8-C9-C10 -75°", "energy_above_the_lowest_kcal_per_mol": 0.33}
{"conformer": "3", "shape": "C1-S2-C4-N5 76°; C6-C8-C9-C10 -79°", "energy_above_the_lowest_kcal_per_mol": 0.97}
{"conformer": "4", "shape": "C1-S2-C4-N5 172°; C6-C8-C9-C10 32°", "energy_above_the_lowest_kcal_per_mol": 1.23}

## C[S@](=O)[C@@H]1NC(=O)[C@@H]1C1CCC1

{"conformer": "1", "shape": "C1-S2-C4-N5 -70°; C6-C8-C9-C10 -35°", "energy_above_the_lowest_kcal_per_mol": 0.00}
{"conformer": "2", "shape": "C1-S2-C4-N5 -65°; C6-C8-C9-C10 179°", "energy_above_the_lowest_kcal_per_mol": 0.43}
{"conformer": "3", "shape": "C1-S2-C4-N5 -66°; C6-C8-C9-C10 -30°", "energy_above_the_lowest_kcal_per_mol": 1.18}
{"conformer": "4", "shape": "C1-S2-C4-N5 29°; C6-C8-C9-C10 177°", "energy_above_the_lowest_kcal_per_mol": 2.34}
{"conformer": "5", "shape": "C1-S2-C4-N5 176°; C6-C8-C9-C10 163°", "energy_above_the_lowest_kcal_per_mol": 2.38}

## C[S@](=O)[C@H]1NC(=O)[C@H]1CCl

{"conformer": "1", "shape": "C1-S2-C4-N5 158°; C6-C8-C9-Cl10 174°", "energy_above_the_lowest_kcal_per_mol": 0.00}
{"conformer": "2", "shape": "C1-S2-C4-N5 72°; C6-C8-C9-Cl10 175°", "energy_above_the_lowest_kcal_per_mol": 0.83}
{"conformer": "3", "shape": "C1-S2-C4-N5 -174°; C6-C8-C9-Cl10 55°", "energy_above_the_lowest_kcal_per_mol": 3.25}
{"conformer": "4", "shape": "C1-S2-C4-N5 72°; C6-C8-C9-Cl10 -82°", "energy_above_the_lowest_kcal_per_mol": 3.26}
{"conformer": "5", "shape": "C1-S2-C4-N5 170°; C6-C8-C9-Cl10 -78°", "energy_above_the_lowest_kcal_per_mol": 3.52}